Acidities, calculated (gas phase, 298.15 K, ±0.02 eV):

CS(=O)(=O)C=CN

| ion formed | atom | deprotonation enthalpy (eV) |
| --- | --- | --- |
| CS(=O)(=O)C=C[NH-] | N | 15.081 |
| [CH2-]S(=O)(=O)C=CN | C | 15.998 |

CS(=O)(=O)C=CO

| ion formed | atom | deprotonation enthalpy (eV) |
| --- | --- | --- |
| CS(=O)(=O)C=C[O-] | O | 14.432 |
| [CH2-]S(=O)(=O)C=CO | C | 15.635 |

CS(=O)(=O)C=CON=O

| ion formed | atom | deprotonation enthalpy (eV) |
| --- | --- | --- |
| [CH2-]S(=O)(=O)C=CON=O | C | 15.591 |

CS(=O)(=O)C=COO

| ion formed | atom | deprotonation enthalpy (eV) |
| --- | --- | --- |
| CS(=O)(=O)C=CO[O-] | O | 14.709 |
| [CH2-]S(=O)(=O)C=COO | C | 15.565 |

CS(=O)(=O)C=CS

| ion formed | atom | deprotonation enthalpy (eV) |
| --- | --- | --- |
| CS(=O)(=O)C=C[S-] | S | 14.059 |
| [CH2-]S(=O)(=O)C=CS | C | 15.588 |

CS(=O)(=O)C=Cc1ccc(C#N)cc1

| ion formed | atom | deprotonation enthalpy (eV) |
| --- | --- | --- |
| [CH2-]S(=O)(=O)C=Cc1ccc(C#N)cc1 | C | 15.326 |

CS(=O)(=O)OC=CN

| ion formed | atom | deprotonation enthalpy (eV) |
| --- | --- | --- |
| [CH2-]S(=O)(=O)OC=CN | C | 15.579 |
| CS(=O)(=O)OC=C[NH-] | N | 15.596 |

CS(=O)C=CC(=O)O

| ion formed | atom | deprotonation enthalpy (eV) |
| --- | --- | --- |
| CS(=O)C=CC(=O)[O-] | O | 14.386 |
| [CH2-]S(=O)C=CC(=O)O | C | 15.306 |

CS(=O)C=CC1CC1

| ion formed | atom | deprotonation enthalpy (eV) |
| --- | --- | --- |
| [CH2-]S(=O)C=CC1CC1 | C | 16.256 |

CS(=O)C=CCN

| ion formed | atom | deprotonation enthalpy (eV) |
| --- | --- | --- |
| [CH2-]S(=O)C=CCN | C | 16.149 |
| CS(=O)C=CC[NH-] | N | 16.625 |

CS(=O)C=CN

| ion formed | atom | deprotonation enthalpy (eV) |
| --- | --- | --- |
| CS(=O)C=C[NH-] | N | 15.462 |
| [CH2-]S(=O)C=CN | C | 16.439 |

CS(=O)C=CS

| ion formed | atom | deprotonation enthalpy (eV) |
| --- | --- | --- |
| CS(=O)C=C[S-] | S | 14.289 |